# Computed reaction thermochemistry (gas phase, 298.15 K, machine-learned potential, ±0.7 kcal/mol)

reaction                                                           ΔH (kcal/mol)  ΔG (kcal/mol)
CNc1cccnc1F + O[N+](=O)[O-] → CNc1cc([N+](=O)[O-])cnc1F + O        -28.9          -27.6
CC(=O)CC1C=CCC=C1 + CN → CN=C(C)CC1C=CCC=C1 + O                    1.0            2.6
C=CC(CCO)CC(C=C)c1ccc(OC)cc1 + Cl → C=CC(CCO)CC(CCCl)c1ccc(OC)cc1  -14.5          -4.0